Computed conformers (gas phase, atoms numbered as in the SMILES, hydrogens last, machine-learned potential, ±0.004 eV)

**CS/C=C\C(=O)Cc1ccc(C(F)(F)F)cc1**

conformer: shape | relative energy (eV)
- 1: C1-S2-C3-C4 173°; C3-C4-C5-O6 179°; C4-C5-C7-C8 82°; C5-C7-C8-C9 -148°; C10-C11-C12-F13 65° | 0.000
- 2: C1-S2-C3-C4 -173°; C3-C4-C5-O6 178°; C4-C5-C7-C8 -82°; C5-C7-C8-C9 144°; C10-C11-C12-F13 -151° | 0.000
- 3: C1-S2-C3-C4 173°; C3-C4-C5-O6 -179°; C4-C5-C7-C8 83°; C5-C7-C8-C9 38°; C10-C11-C12-F13 100° | 0.000
- 4: C1-S2-C3-C4 -177°; C3-C4-C5-O6 179°; C4-C5-C7-C8 179°; C5-C7-C8-C9 89°; C10-C11-C12-F13 -29° | 0.001
- 5: C1-S2-C3-C4 176°; C3-C4-C5-O6 -179°; C4-C5-C7-C8 81°; C5-C7-C8-C9 -147°; C10-C11-C12-F13 162° | 0.002

**CS/C=C/C(=O)Cc1ccc(N)cc1**

- 1: C1-S2-C3-C4 180°; C3-C4-C5-O6 -4°; C4-C5-C7-C8 64°; C5-C7-C8-C9 -116°; C10-C11-N12-H24 27° | 0.000
- 2: C1-S2-C3-C4 180°; C3-C4-C5-O6 -2°; C4-C5-C7-C8 61°; C5-C7-C8-C9 -114°; C10-C11-N12-H24 26° | 0.001
- 3: C1-S2-C3-C4 -179°; C3-C4-C5-O6 -3°; C4-C5-C7-C8 65°; C5-C7-C8-C9 63°; C10-C11-N12-H24 156° | 0.001
- 4: C1-S2-C3-C4 178°; C3-C4-C5-O6 0°; C4-C5-C7-C8 -67°; C5-C7-C8-C9 113°; C10-C11-N12-H24 -26° | 0.001
- 5: C1-S2-C3-C4 170°; C3-C4-C5-O6 176°; C4-C5-C7-C8 69°; C5-C7-C8-C9 45°; C10-C11-N12-H24 26° | 0.019

**CS/C=C\C(=O)Cc1ccncc1**

- 1: C1-S2-C3-C4 -174°; C3-C4-C5-O6 -179°; C4-C5-C7-C8 -83°; C5-C7-C8-C9 146° | 0.000
- 2: C1-S2-C3-C4 -180°; C3-C4-C5-O6 -179°; C4-C5-C7-C8 178°; C5-C7-C8-C9 -108° | 0.003
- 3: C1-S2-C3-C4 179°; C3-C4-C5-O6 180°; C4-C5-C7-C8 -179°; C5-C7-C8-C9 98° | 0.003

**CSCC(=O)/C=C/C1CCC1**

- 1: C1-S2-C3-C4 -64°; S2-C3-C4-O5 105°; C3-C4-C6-C7 -179°; C6-C7-C8-C9 -128° | 0.000
- 2: C1-S2-C3-C4 -62°; S2-C3-C4-O5 107°; C3-C4-C6-C7 -179°; C6-C7-C8-C9 -128° | 0.001
- 3: C1-S2-C3-C4 -66°; S2-C3-C4-O5 97°; C3-C4-C6-C7 2°; C6-C7-C8-C9 131° | 0.016
- 4: C1-S2-C3-C4 66°; S2-C3-C4-O5 -96°; C3-C4-C6-C7 -1°; C6-C7-C8-C9 129° | 0.016
- 5: C1-S2-C3-C4 -64°; S2-C3-C4-O5 105°; C3-C4-C6-C7 -177°; C6-C7-C8-C9 -53° | 0.079

**CSCC(=O)/C=C/[C@@H]1CO1**

- 1: C1-S2-C3-C4 -66°; S2-C3-C4-O5 104°; C3-C4-C6-C7 -179°; C6-C7-C8-C9 67° | 0.000
- 2: C1-S2-C3-C4 -61°; S2-C3-C4-O5 109°; C3-C4-C6-C7 179°; C6-C7-C8-C9 -149° | 0.001
- 3: C1-S2-C3-C4 66°; S2-C3-C4-O5 -104°; C3-C4-C6-C7 179°; C6-C7-C8-C9 69° | 0.010
- 4: C1-S2-C3-C4 66°; S2-C3-C4-O5 -96°; C3-C4-C6-C7 -2°; C6-C7-C8-C9 66° | 0.044

**CSCC(=O)/C=C/CC(C)=O**

- 1: C1-S2-C3-C4 -68°; S2-C3-C4-O5 96°; C3-C4-C6-C7 1°; C6-C7-C8-C9 128°; C7-C8-C9-C10 -173° | 0.000
- 2: C1-S2-C3-C4 -58°; S2-C3-C4-O5 111°; C3-C4-C6-C7 173°; C6-C7-C8-C9 125°; C7-C8-C9-C10 -174° | 0.014
- 3: C1-S2-C3-C4 -64°; S2-C3-C4-O5 106°; C3-C4-C6-C7 -178°; C6-C7-C8-C9 114°; C7-C8-C9-C10 45° | 0.017
- 4: C1-S2-C3-C4 65°; S2-C3-C4-O5 -105°; C3-C4-C6-C7 180°; C6-C7-C8-C9 116°; C7-C8-C9-C10 -78° | 0.021
- 5: C1-S2-C3-C4 -69°; S2-C3-C4-O5 95°; C3-C4-C6-C7 -4°; C6-C7-C8-C9 -118°; C7-C8-C9-C10 81° | 0.023